Enthalpies of isomers, computed (gas phase, 298.15 K, machine-learned potential, ±1.1 kJ/mol)

**C6H7F3O**

| isomer | enthalpy above the lowest of these (kJ/mol) |
| --- | --- |
| C=C/C=C\COC(F)(F)F | 6.7 |
| C=C/C=C/COC(F)(F)F | 0.0 |

**C17H20O**

| isomer | enthalpy above the lowest of these (kJ/mol) |
| --- | --- |
| C#CC[C@@H](C=C)C[C@H](C=C)c1ccc(OC)cc1 | 2.7 |
| C#CC[C@@H](C=C)C[C@@H](C=C)c1ccc(OC)cc1 | 0.0 |

**C14H25NO**

| isomer | enthalpy above the lowest of these (kJ/mol) |
| --- | --- |
| CC(=O)N[C@@H]1CC[C@@H]2CCCCCC[C@@H]2C1 | 15.5 |
| CC(=O)N[C@@H]1CC[C@@H]2CCCCCC[C@H]2C1 | 10.3 |
| CC(=O)N[C@@H]1CC[C@H]2CCCCCC[C@H]2C1 | 10.2 |
| CC(=O)N[C@@H]1CC[C@H]2CCCCCC[C@@H]2C1 | 0.0 |

**C12H18F2OS**

| isomer | enthalpy above the lowest of these (kJ/mol) |
| --- | --- |
| FC(F)[C@@]12CCC[C@@H]1CC[C@@H]1COCS[C@@H]12 | 28.5 |
| FC(F)[C@@]12CCC[C@H]1CC[C@@H]1COCS[C@@H]12 | 20.1 |
| FC(F)[C@@]12CCC[C@H]1CC[C@@H]1COCS[C@H]12 | 19.0 |
| FC(F)[C@@]12CCC[C@@H]1CC[C@H]1COCS[C@@H]12 | 0.0 |